## Computed geometry (gas phase, Å, at the energy minimum)

### NCOC(=O)/C=C\OC(F)(F)F, C5H6F3NO3

18
C5H6F3NO3
N -0.9555 0.2713 2.9661
C -0.3141 1.2479 2.1702
O -0.0742 0.7316 0.8232
C 0.5329 1.5880 -0.0009
O 0.8608 2.7096 0.3104
C 0.7801 1.0490 -1.3529
C 0.5295 -0.1702 -1.8279
O -0.0474 -1.1653 -1.0808
C -0.1640 -2.3599 -1.7052
F 1.0202 -2.8514 -2.0664
F -0.9074 -2.2782 -2.8078
F -0.7355 -3.1960 -0.8668
H -1.8553 0.0132 2.5895
H -0.3945 -0.5622 3.0600
H -0.9304 2.1373 2.0773
H 0.6483 1.5206 2.5931
H 1.2361 1.7501 -2.0339
H 0.7706 -0.4351 -2.8471

Rotational constants (GHz): 1.500, 0.490, 0.396

### C=C[C@H](C)NC(=O)c1ccccc1, C11H13NO

26
C11H13NO
C -1.8820 3.3926 -1.6702
C -2.0178 2.2098 -1.0736
C -1.3173 1.7779 0.1829
C -0.4037 2.8255 0.7986
N -0.5918 0.5472 -0.1098
C -0.3166 -0.3516 0.8740
O -0.7453 -0.2260 2.0101
C 0.5397 -1.5158 0.4814
C 0.6962 -1.9370 -0.8392
C 1.5085 -3.0262 -1.1338
C 2.1701 -3.6977 -0.1119
C 2.0078 -3.2865 1.2077
C 1.1908 -2.2039 1.5038
H -2.4300 3.6236 -2.5719
H -1.2349 4.1619 -1.2742
H -2.6789 1.4668 -1.5060
H -2.0685 1.4974 0.9231
H -0.9647 3.7190 1.0690
H 0.0497 2.4170 1.6989
H 0.3873 3.1086 0.1036
H -0.0372 0.5243 -0.9479
H 0.1624 -1.4439 -1.6404
H 1.6177 -3.3540 -2.1578
H 2.8037 -4.5425 -0.3422
H 2.5156 -3.8114 2.0044
H 1.0393 -1.8749 2.5215

Rotational constants (GHz): 1.965, 0.386, 0.341

### Br[C@H]1CC[C@H]2CCSC[C@@H]2N1, C8H14BrNS

25
C8H14BrNS
Br -3.0685 0.5601 1.6593
C -1.2858 1.5514 1.3581
C -0.2405 0.8727 2.2161
C 0.1751 -0.4678 1.6285
C 0.5741 -0.3210 0.1640
C 0.9909 -1.6603 -0.4337
C 1.4703 -1.5383 -1.8715
S 0.1755 -0.9227 -2.9699
C -0.1915 0.5922 -2.0655
C -0.5701 0.3198 -0.6188
N -0.9209 1.5940 0.0078
H -1.5564 2.5373 1.7159
H -0.6135 0.7661 3.2321
H 0.6219 1.5452 2.2393
H -0.6571 -1.1720 1.7055
H 1.0062 -0.8838 2.2005
H 1.4258 0.3689 0.1029
H 0.1510 -2.3577 -0.3902
H 1.7947 -2.0791 0.1781
H 1.7642 -2.5063 -2.2744
H 2.3334 -0.8725 -1.9339
H 0.6646 1.2685 -2.1050
H -1.0212 1.0626 -2.5957
H -1.4294 -0.3638 -0.6031
H -1.5930 2.1064 -0.5464

Rotational constants (GHz): 1.386, 0.375, 0.343